## Conformers, calculated (gas phase, atoms numbered as in the SMILES, hydrogens last, machine-learned potential, ±0.1 kcal/mol)

### COC(=O)CC(C)(C)C=O

conformer: shape | ΔE (kcal/mol)
1: C1-O2-C3-O4 0°; O2-C3-C5-C6 180°; C3-C5-C6-C7 63°; C5-C6-C9-O10 0° | 0.00
2: C1-O2-C3-O4 1°; O2-C3-C5-C6 -151°; C3-C5-C6-C7 64°; C5-C6-C9-O10 150° | 0.13
3: C1-O2-C3-O4 0°; O2-C3-C5-C6 -104°; C3-C5-C6-C7 -69°; C5-C6-C9-O10 0° | 0.24
4: C1-O2-C3-O4 0°; O2-C3-C5-C6 -102°; C3-C5-C6-C7 -67°; C5-C6-C9-O10 -122° | 0.98
5: C1-O2-C3-O4 -4°; O2-C3-C5-C6 -30°; C3-C5-C6-C7 75°; C5-C6-C9-O10 -8° | 1.62

### COC(=O)CC(C)(C)CN

1: C1-O2-C3-O4 -1°; O2-C3-C5-C6 -102°; C3-C5-C6-C7 -176°; C5-C6-C9-N10 -50°; C6-C9-N10-H24 87° | 0.00
2: C1-O2-C3-O4 -2°; O2-C3-C5-C6 -98°; C3-C5-C6-C7 -67°; C5-C6-C9-N10 56°; C6-C9-N10-H24 -62° | 1.16
3: C1-O2-C3-O4 -7°; O2-C3-C5-C6 -116°; C3-C5-C6-C7 -62°; C5-C6-C9-N10 -64°; C6-C9-N10-H24 171° | 1.87
4: C1-O2-C3-O4 -1°; O2-C3-C5-C6 -105°; C3-C5-C6-C7 52°; C5-C6-C9-N10 59°; C6-C9-N10-H24 -63° | 2.25